Bond lengths and angles, calculated (isolated molecules, atoms numbered as in the SMILES, hydrogens last)

CC(=O)N[C@H]1COCC[C@@H]1CO:

bond: length (Å)
- C1-C2: 1.506
- C2=O3: 1.226
- C2-N4: 1.350
- N4-C5: 1.453
- C5-C6: 1.529
- C6-O7: 1.404
- O7-C8: 1.417
- C8-C9: 1.513
- C9-C10: 1.531
- C10-C11: 1.527
- C11-O12: 1.410
- C10-C5: 1.534
- C1-H13: 1.086
- C1-H14: 1.088
- C1-H15: 1.089
- N4-H16: 1.005
- C5-H17: 1.091
- C6-H18: 1.088
- C6-H19: 1.102
- C8-H20: 1.098
- C8-H21: 1.087
- C9-H22: 1.092
- C9-H23: 1.093
- C10-H24: 1.096
- C11-H25: 1.096
- C11-H26: 1.091
- O12-H27: 0.965

angle: value (degrees)
- C1-C2-O3: 121.7
- C1-C2-N4: 115.9
- O3-C2-N4: 122.4
- C2-N4-C5: 124.5
- N4-C5-C6: 105.8
- N4-C5-C10: 114.2
- C6-C5-C10: 111.1
- C5-C6-O7: 113.2
- C6-O7-C8: 110.7
- O7-C8-C9: 110.6
- C8-C9-C10: 112.2
- C9-C10-C11: 107.7
- C9-C10-C5: 109.4
- C11-C10-C5: 114.2

C=C(C)C(=C=O)CB(O)O:

bond: length (Å)
- C1=C2: 1.341
- C2-C3: 1.502
- C2-C4: 1.466
- C4=C5: 1.324
- C5=O6: 1.163
- C4-C7: 1.513
- C7-B8: 1.583
- B8-O9: 1.362
- B8-O10: 1.360
- C1-H11: 1.080
- C1-H12: 1.081
- C3-H13: 1.087
- C3-H14: 1.092
- C3-H15: 1.091
- C7-H16: 1.094
- C7-H17: 1.092
- O9-H18: 0.960
- O10-H19: 0.960

angle: value (degrees)
- C1-C2-C3: 121.7
- C1-C2-C4: 121.1
- C3-C2-C4: 117.2
- C2-C4-C5: 119.1
- C2-C4-C7: 122.3
- C5-C4-C7: 118.7
- C4-C5-O6: 178.9
- C4-C7-B8: 113.9
- C7-B8-O9: 122.9
- C7-B8-O10: 118.2
- O9-B8-O10: 118.9

O=[N+]([O-])c1ccc([SiH2]CCF)cc1:

bond: length (Å)
- O1=N2: 1.222
- N2-O3: 1.222
- N2-C4: 1.470
- C4:C5: 1.386
- C5:C6: 1.389
- C6:C7: 1.402
- C7-Si8: 1.870
- Si8-C9: 1.880
- C9-C10: 1.512
- C10-F11: 1.397
- C7:C12: 1.400
- C12:C13: 1.390
- C13:C4: 1.385
- C5-H14: 1.078
- C6-H15: 1.082
- Si8-H16: 1.473
- Si8-H17: 1.478
- C9-H18: 1.093
- C9-H19: 1.092
- C10-H20: 1.089
- C10-H21: 1.090
- C12-H22: 1.082
- C13-H23: 1.078

angle: value (degrees)
- O1-N2-O3: 124.8
- O1-N2-C4: 117.6
- O3-N2-C4: 117.6
- N2-C4-C5: 118.8
- N2-C4-C13: 118.7
- C5-C4-C13: 122.5
- C4-C5-C6: 118.4
- C5-C6-C7: 121.2
- C6-C7-Si8: 121.0
- C6-C7-C12: 118.3
- Si8-C7-C12: 120.6
- C7-Si8-C9: 110.2
- Si8-C9-C10: 113.4
- C9-C10-F11: 109.5

C#CC[C@H]1C(=O)N[C@@H]1c1ccco1:

bond: length (Å)
- C1#C2: 1.205
- C2-C3: 1.462
- C3-C4: 1.522
- C4-C5: 1.538
- C5=O6: 1.201
- C5-N7: 1.367
- N7-C8: 1.468
- C8-C9: 1.478
- C9:C10: 1.358
- C10:C11: 1.432
- C11:C12: 1.354
- C12:O13: 1.360
- C8-C4: 1.558
- O13:C9: 1.362
- C1-H14: 1.062
- C3-H15: 1.091
- C3-H16: 1.091
- C4-H17: 1.088
- N7-H18: 1.006
- C8-H19: 1.090
- C10-H20: 1.076
- C11-H21: 1.075
- C12-H22: 1.074

angle: value (degrees)
- C1-C2-C3: 178.0
- C2-C3-C4: 112.6
- C3-C4-C5: 115.8
- C3-C4-C8: 118.2
- C5-C4-C8: 85.6
- C4-C5-O6: 135.2
- C4-C5-N7: 91.4
- O6-C5-N7: 133.4
- C5-N7-C8: 95.8
- N7-C8-C9: 116.3
- N7-C8-C4: 86.9
- C9-C8-C4: 117.8
- C8-C9-C10: 132.3
- C8-C9-O13: 117.5

SCBr:

bond: length (Å)
- S1-C2: 1.785
- C2-Br3: 1.950
- S1-H4: 1.337
- C2-H5: 1.082
- C2-H6: 1.084

angle: value (degrees)
- S1-C2-Br3: 114.8

NC(=O)/C=N/CCl:

bond: length (Å)
- N1-C2: 1.347
- C2=O3: 1.217
- C2-C4: 1.502
- C4=N5: 1.269
- N5-C6: 1.441
- C6-Cl7: 1.778
- N1-H8: 1.002
- N1-H9: 1.004
- C4-H10: 1.091
- C6-H11: 1.085
- C6-H12: 1.090

angle: value (degrees)
- N1-C2-O3: 125.5
- N1-C2-C4: 114.6
- O3-C2-C4: 119.9
- C2-C4-N5: 120.7
- C4-N5-C6: 116.5
- N5-C6-Cl7: 109.2